**Proton affinities (calculated, gas phase, 298.15 K, machine-learned potential, ±2 kJ/mol)**

COCC1=NCCO1:

{"ion_formed": "COCC1=[NH+]CCO1", "atom": "N", "proton_affinity_kj_per_mol": 960}
{"ion_formed": "COCC1=NCC[OH+]1", "atom": "O", "proton_affinity_kj_per_mol": 797}

NC1CSC(N)C1:

{"ion_formed": "NC1CSC([NH3+])C1", "atom": "N", "proton_affinity_kj_per_mol": 966}
{"ion_formed": "NC1CC([NH3+])CS1", "atom": "N", "proton_affinity_kj_per_mol": 961}

O=C(NC(Br)c1ccccc1)c1ccccc1:

{"ion_formed": "[OH+]=C(NC(Br)c1ccccc1)c1ccccc1", "atom": "O", "proton_affinity_kj_per_mol": 897}

CS(=O)(=O)N1CCC(Br)C1:

{"ion_formed": "CS(=O)(=[OH+])N1CCC(Br)C1", "atom": "O", "proton_affinity_kj_per_mol": 826}

CCC=CCN[N+](=O)[O-]:

{"ion_formed": "CCC=CC[NH2+][N+](=O)[O-]", "atom": "N", "proton_affinity_kj_per_mol": 801}

COC(=O)C(NC(=O)c1ccccc1)C(C)(C)C:

{"ion_formed": "COC(=O)C(NC(=[OH+])c1ccccc1)C(C)(C)C", "atom": "O", "proton_affinity_kj_per_mol": 935}